Computed bonds broken and formed (isolated molecules, 298.15 K, bond dissociation enthalpies in kJ/mol, ±2 kJ/mol)

O=S1(=O)CCC=C1F + O (water) → O=S1(=O)CCC=C1O + F (hydrogen fluoride)
Broken: C-F in O=S1(=O)CCC=C1F 512.9, O-H in O (water) 496.4
Formed: C-O in O=S1(=O)CCC=C1O 474.6, F-H in F (hydrogen fluoride) 570.3
ΔH = 1009.3 - 1044.9 = -35.6 kJ/mol